Computed forces (eV/Å, ±0.009) and positions (Å), a distorted molecule. Atoms in the order of the SMILES, hydrogens last

O=P(O)(O)O/C=C/c1ccc(F)cc1

Energy above the relaxed shape: 1.700 eV

22
forces, positions
O -1.596 -1.805 -0.959 1.000 -3.894 -0.290
P -2.193 3.320 2.541 2.095 -3.156 0.238
O 3.444 -1.830 -2.250 3.501 -3.493 -0.130
O 0.558 0.628 -1.065 2.149 -3.073 1.835
O -1.480 1.431 -0.414 2.038 -1.621 -0.123
C 4.374 0.721 0.756 0.757 -0.908 -0.209
C -1.865 -1.551 0.199 0.784 0.422 -0.070
C 3.250 -3.969 -0.958 -0.485 1.202 -0.077
C -2.040 4.213 0.807 -1.662 0.676 -0.506
C 0.610 3.121 0.626 -2.779 1.461 -0.572
C -1.316 -1.259 -0.564 -2.660 2.878 -0.252
F 0.443 -1.087 -0.195 -3.735 3.726 -0.282
C 2.302 1.271 1.538 -1.475 3.394 0.084
C 0.359 8.486 1.409 -0.358 2.454 0.190
H -0.013 0.573 1.183 3.584 -3.904 -1.026
H -0.551 -1.042 0.693 1.747 -3.840 2.193
H -1.969 -1.390 -0.445 -0.027 -1.537 -0.380
H 0.834 0.343 0.069 1.674 0.933 0.176
H -0.397 -5.409 -1.254 -1.787 -0.263 -0.700
H -1.337 -0.872 -0.451 -3.724 1.150 -0.874
H -0.043 -2.379 -0.823 -1.388 4.515 0.407
H -1.375 -1.512 -0.440 0.612 3.006 0.473

Bond to hydrogen, length, relaxed length, force on H away from its neighbour:
O3–H15 0.989 0.961 -1.311
O4–H16 0.937 0.961 1.354
C6–H17 1.020 1.080 2.446
C7–H18 1.055 1.082 0.886
C9–H19 0.967 1.080 5.556
C10–H20 1.040 1.080 1.607
C13–H21 1.170 1.079 -2.510
C14–H22 1.151 1.081 -1.991